Isomers, calculated (gas phase, 298.15 K)

C3H6F2O2 (±0.007 eV):

isomer: enthalpy above the lowest of these (eV)
O[C@H](F)[C@H](O)CF: 0.000
O[C@@H](CF)[C@H](O)F: 0.006

C15H27NOS2 (±0.013 eV):

C(C[C@H]1CCSCS1)C[C@H]1CCC[C@@H]2COCN[C@@H]12: 0.000
C(C[C@H]1CCSCS1)C[C@H]1CCC[C@@H]2COCN[C@H]12: 0.138
C(C[C@H]1CCSCS1)C[C@@H]1CCC[C@@H]2COCN[C@H]12: 0.141
C(C[C@H]1CCSCS1)C[C@@H]1CCC[C@H]2COCN[C@@H]12: 0.167

C6H11NO4 (±0.02 eV):

O=[N+]([O-])[C@H]1CC[C@@H](CO)OC1: 0.000
O=[N+]([O-])[C@H]1CCCCOCO1: 0.446

C8H7Cl (±0.008 eV):

Cl/C=C/c1ccccc1: 0.000
Cl/C=C\c1ccccc1: 0.041

C4H4F2O2 (±0.008 eV):

O=C(O)/C=C/C(F)F: 0.000
O=C(O)/C=C\C(F)F: 0.057

C18H21ClF2N2Si (±0.015 eV):

CCc1cc(Cl)c(C(F)F)nc1/C(=N\c1ccccc1)[Si](C)(C)C: 0.000
CCc1cc(Cl)c(C(F)F)nc1/C(=N/c1ccccc1)[Si](C)(C)C: 0.000

C8H10F4N4O2 (±0.03 eV):

CC(C)(C)C(=O)[C@](F)(Oc1nnn[nH]1)C(F)(F)F: 0.000
CCc1nnc(NOC(F)(F)F)c(N)c1[C@H](O)F: 0.003
COCNNc1nnc(OC(F)(F)F)cc1CF: 0.610

C5H8BF3O2 (±0.009 eV):

OB(O)[C@H]1CC[C@@H]1C(F)(F)F: 0.000
OB(O)[C@H]1CC[C@H]1C(F)(F)F: 0.020